Proton affinities, calculated (gas phase, 298.15 K, ±0.02 eV):

FC1CCCC(S)N1

| ion formed | atom | proton affinity (eV) |
| --- | --- | --- |
| FC1CCCC(S)[NH2+]1 | N | 9.221 |

N#CC1CCCC(F)N1

| ion formed | atom | proton affinity (eV) |
| --- | --- | --- |
| N#CC1CCCC(F)[NH2+]1 | N | 8.974 |
| [NH+]#CC1CCCC(F)N1 | N | 8.600 |

N#CC1CCCC(S)N1

| ion formed | atom | proton affinity (eV) |
| --- | --- | --- |
| N#CC1CCCC(S)[NH2+]1 | N | 9.221 |
| [NH+]#CC1CCCC(S)N1 | N | 8.356 |

N#CC1CCCCN1

| ion formed | atom | proton affinity (eV) |
| --- | --- | --- |
| N#CC1CCCC[NH2+]1 | N | 9.227 |
| [NH+]#CC1CCCCN1 | N | 8.266 |